**Binding of pairs of molecules (computed, isolated molecules, best geometry found, against the relaxed molecules far apart, from a machine-learned potential, ±0.4 kJ/mol)**

pair	binding energy (kJ/mol)	closest contact
hydrogen chloride (Cl) with nitrogen (N#N)	5.4	H···N 2.39 Å
Cl[P@@H]CBr with chlorobenzene (Clc1ccccc1)	24.0	H···Cl 2.81 Å
CO[SiH2]Cl with chloroform (ClC(Cl)Cl)	11.3	H···Cl 3.12 Å
C=CC(=O)C=O with water (O)	23.7	O···H 1.96 Å
CN(C)CBr with thiophene (c1ccsc1)	18.9	H···S 2.91 Å
chlorine (ClCl) with hydrogen ([H][H])	2.4	Cl···H 2.96 Å
O=C(Br)CF with acetamide (CC(N)=O)	35.8	O···H 2.19 Å
COC/C=C/O with methylamine (CN)	43.6	H···N 1.82 Å

4
Cl and N#N, binding energy 5.4 kJ/mol
Cl 0.7893 1.3086 1.8767
H 0.4474 0.6055 0.8679
N -0.3833 -0.6678 -0.9699
N -0.8534 -1.2463 -1.7747

19
Cl[P@@H]CBr and Clc1ccccc1, binding energy 24.0 kJ/mol
Cl -2.9792 -0.6634 -0.9125
P -1.5460 0.2774 -2.0712
C -1.5425 1.9061 -1.2193
Br 0.0171 2.8332 -1.9193
H -0.4276 -0.2229 -1.3709
H -1.4364 1.8416 -0.1417
H -2.4120 2.4953 -1.4923
Cl -1.1736 0.8126 2.4572
C -0.0125 -0.0524 1.5035
C -0.2069 -1.4062 1.2615
C 0.7204 -2.0892 0.4826
C 1.8226 -1.4238 -0.0460
C 2.0001 -0.0681 0.2063
C 1.0817 0.6280 0.9857
H -1.0736 -1.9062 1.6670
H 0.5754 -3.1417 0.2864
H 2.5373 -1.9589 -0.6542
H 2.8501 0.4559 -0.2065
H 1.2057 1.6826 1.1837

14
CO[SiH2]Cl and ClC(Cl)Cl, binding energy 11.3 kJ/mol
C -0.0436 -1.8621 -0.2627
O -0.7917 -0.6973 0.0562
Si -1.0828 -0.2332 1.5791
Cl -2.2906 -1.5934 2.5268
H 0.9364 -1.8377 0.2170
H 0.0925 -1.8823 -1.3397
H -0.5771 -2.7592 0.0506
H -1.7846 1.0479 1.5162
H 0.1552 -0.1813 2.3713
Cl -0.5178 2.6409 -1.1586
C 1.1324 2.0826 -1.3835
Cl 1.2052 0.7672 -2.5495
Cl 1.8524 1.6027 0.1524
H 1.7140 2.9052 -1.7755